**Conformers, calculated (isolated molecules, atoms numbered as in the SMILES, hydrogens last, machine-learned potential, ±0.1 kcal/mol)**

**COc1ccc(CC(=O)C(=O)C[C@H]2CO2)cc1**

{"conformer": "1", "shape": "C1-O2-C3-C4 -180°; C5-C6-C7-C8 105°; C6-C7-C8-O9 118°; C7-C8-C10-O11 -28°; C8-C10-C12-C13 -80°", "delta_e_kcal_per_mol": 0.00}
{"conformer": "2", "shape": "C1-O2-C3-C4 -1°; C5-C6-C7-C8 -79°; C6-C7-C8-O9 103°; C7-C8-C10-O11 -22°; C8-C10-C12-C13 -179°", "delta_e_kcal_per_mol": 0.87}
{"conformer": "3", "shape": "C1-O2-C3-C4 -180°; C5-C6-C7-C8 76°; C6-C7-C8-O9 -102°; C7-C8-C10-O11 19°; C8-C10-C12-C13 -178°", "delta_e_kcal_per_mol": 0.88}
{"conformer": "4", "shape": "C1-O2-C3-C4 180°; C5-C6-C7-C8 -73°; C6-C7-C8-O9 103°; C7-C8-C10-O11 -16°; C8-C10-C12-C13 174°", "delta_e_kcal_per_mol": 0.99}
{"conformer": "5", "shape": "C1-O2-C3-C4 -1°; C5-C6-C7-C8 78°; C6-C7-C8-O9 -98°; C7-C8-C10-O11 9°; C8-C10-C12-C13 -71°", "delta_e_kcal_per_mol": 1.56}

**COc1ccc(CC(=O)C(=O)CCC(=O)O)cc1**

{"conformer": "1", "shape": "C1-O2-C3-C4 -179°; C5-C6-C7-C8 -100°; C6-C7-C8-O9 -108°; C7-C8-C10-O11 25°; C8-C10-C12-C13 144°", "delta_e_kcal_per_mol": 0.00}
{"conformer": "2", "shape": "C1-O2-C3-C4 179°; C5-C6-C7-C8 -72°; C6-C7-C8-O9 5°; C7-C8-C10-O11 15°; C8-C10-C12-C13 158°", "delta_e_kcal_per_mol": 0.66}
{"conformer": "3", "shape": "C1-O2-C3-C4 179°; C5-C6-C7-C8 -93°; C6-C7-C8-O9 -1°; C7-C8-C10-O11 -18°; C8-C10-C12-C13 -146°", "delta_e_kcal_per_mol": 0.68}
{"conformer": "4", "shape": "C1-O2-C3-C4 179°; C5-C6-C7-C8 -86°; C6-C7-C8-O9 16°; C7-C8-C10-O11 -29°; C8-C10-C12-C13 -40°", "delta_e_kcal_per_mol": 0.85}
{"conformer": "5", "shape": "C1-O2-C3-C4 0°; C5-C6-C7-C8 -101°; C6-C7-C8-O9 -102°; C7-C8-C10-O11 19°; C8-C10-C12-C13 -176°", "delta_e_kcal_per_mol": 1.39}

**COc1ccc(CC(=O)C(=O)CCN)cc1**

{"conformer": "1", "shape": "C1-O2-C3-C4 179°; C5-C6-C7-C8 101°; C6-C7-C8-O9 111°; C7-C8-C10-O11 -33°; C8-C10-C12-C13 -65°", "delta_e_kcal_per_mol": 0.00}
{"conformer": "2", "shape": "C1-O2-C3-C4 -179°; C5-C6-C7-C8 79°; C6-C7-C8-O9 -101°; C7-C8-C10-O11 17°; C8-C10-C12-C13 -178°", "delta_e_kcal_per_mol": 0.04}
{"conformer": "3", "shape": "C1-O2-C3-C4 179°; C5-C6-C7-C8 -99°; C6-C7-C8-O9 -102°; C7-C8-C10-O11 18°; C8-C10-C12-C13 -178°", "delta_e_kcal_per_mol": 0.08}
{"conformer": "4", "shape": "C1-O2-C3-C4 -2°; C5-C6-C7-C8 106°; C6-C7-C8-O9 115°; C7-C8-C10-O11 -39°; C8-C10-C12-C13 -150°", "delta_e_kcal_per_mol": 0.55}

**COc1ccc(CC(=O)C(=O)CCO)cc1**

{"conformer": "1", "shape": "C1-O2-C3-C4 1°; C5-C6-C7-C8 -102°; C6-C7-C8-O9 -105°; C7-C8-C10-O11 22°; C8-C10-C12-C13 -175°; hydrogen bond O14-H···O11 2.20 Å", "delta_e_kcal_per_mol": 0.00}
{"conformer": "2", "shape": "C1-O2-C3-C4 1°; C5-C6-C7-C8 -104°; C6-C7-C8-O9 -106°; C7-C8-C10-O11 25°; C8-C10-C12-C13 -174°; hydrogen bond O14-H···O11 2.21 Å", "delta_e_kcal_per_mol": 0.02}
{"conformer": "3", "shape": "C1-O2-C3-C4 179°; C5-C6-C7-C8 -95°; C6-C7-C8-O9 -2°; C7-C8-C10-O11 -2°; C8-C10-C12-C13 175°; hydrogen bond O14-H···O11 2.20 Å", "delta_e_kcal_per_mol": 1.58}
{"conformer": "4", "shape": "C1-O2-C3-C4 0°; C5-C6-C7-C8 101°; C6-C7-C8-O9 104°; C7-C8-C10-O11 -28°; C8-C10-C12-C13 -47°; hydrogen bond O14-H···O9 1.97 Å", "delta_e_kcal_per_mol": 1.61}
{"conformer": "5", "shape": "C1-O2-C3-C4 -1°; C5-C6-C7-C8 -100°; C6-C7-C8-O9 -119°; C7-C8-C10-O11 59°; C8-C10-C12-C13 -28°; hydrogen bond O14-H···O9 2.03 Å", "delta_e_kcal_per_mol": 1.64}